# Tautomers, calculated (isolated molecules, 298.15 K, from a machine-learned potential, ±0.02 eV)

tautomer A               tautomer B               ΔH (A to B) (eV)  ΔG (A to B) (eV)
C=C(O)OCOC(=N)Cc1ccccc1  CC(=O)OCOC(=N)Cc1ccccc1  -1.104            -1.126
CC(C)COC(N)=CC(=O)O      CC(C)COC(=N)CC(=O)O      0.121             0.097
CC(C)COC(=N)C=C(O)O      CC(C)COC(=N)CC(=O)O      -0.410            -0.458
CCC(=N)OCC=C(O)O         CCC(=N)OCCC(=O)O         -0.675            -0.680